Computed positions (Å) and forces (kJ/mol/Å, ±0.9), a distorted molecule. Atoms in the order of the SMILES, hydrogens last

**O=Cc1cnco1**

Energy above the relaxed shape: 43.4 kJ/mol

10
positions, forces
O -0.328 -2.416 1.179 6.4 -59.0 -26.9
C -0.429 -1.221 1.305 -47.0 -18.0 167.2
C -0.095 -0.290 0.303 81.4 102.0 -304.2
C 0.344 -0.480 -0.999 -79.3 494.0 226.3
N 0.541 0.776 -1.610 -41.5 119.5 215.5
C 0.242 1.670 -0.642 -30.2 -273.6 -46.2
O -0.196 1.063 0.509 50.1 17.1 -16.8
H -0.775 -0.780 2.249 -10.4 4.6 14.2
H 0.480 -1.287 -1.555 55.4 -338.5 -180.7
H 0.230 2.757 -0.579 15.0 -48.4 -48.4